**Computed geometry and vibrations (isolated molecules, Å, at the energy minimum)**

**COC/C=C\[C@@H]1C[C@@H]1c1ccc(Cl)cc1, C13H15ClO**

30
C13H15ClO
H 2.54 -0.53 -2.33
H -0.13 3.49 -1.30
C 2.50 1.61 -2.30
H -1.87 1.09 1.68
C 0.06 -1.15 -1.37
H -1.45 -2.40 2.63
H -3.03 0.77 2.99
C -1.45 -1.31 2.71
H 1.93 -2.16 -0.77
C 0.49 -0.92 1.17
C -2.74 0.50 1.97
H -1.00 -2.22 0.25
H 1.45 -0.45 0.99
C 1.95 0.34 -2.09
C -0.10 -0.74 2.35
H -3.57 0.74 1.30
H -1.70 -1.06 3.74
H 3.50 1.72 -2.69
H -1.09 1.23 -0.92
Cl 2.41 4.31 -2.26
O -2.50 -0.88 1.85
C -0.08 1.34 -1.32
C 0.66 0.19 -1.60
C 0.87 -2.32 -0.94
C 0.44 2.61 -1.52
C -0.07 -1.69 0.05
C 1.74 2.73 -2.01
H 0.62 -3.30 -1.34
H 0.41 -0.15 3.10
H -0.80 -1.37 -2.00

Frequencies (harmonic, cm-1): 17, 27, 38, 52, 116, 117, 155, 171, 207, 252, 270, 308, 328, 365, 412, 417, 440, 476, 511, 568, 636, 642, 682, 729, 762, 772, 842, 844, 848, 858, 916, 922, 960, 966, 983, 992, 1005, 1033, 1039, 1072, 1089, 1119, 1122, 1129, 1146, 1172, 1185, 1191, 1194, 1226, 1246, 1276, 1305, 1321, 1325, 1349, 1397, 1404, 1430, 1458, 1475, 1495, 1497, 1507, 1520, 1534, 1616, 1647, 1697, 2993, 3010, 3053, 3086, 3134, 3141, 3147, 3152, 3176, 3178, 3187, 3198, 3210, 3211, 3234
Zero-point energy: 155.7 kcal/mol
Entropy at 298.15 K (vibrations below 60 cm^-1 counted as 60): 511.9 J/(mol K)
Rotational constants (GHz): 0.924, 0.262, 0.225

**COC/C=C\[C@@H]1C[C@H]1c1ccc(Cl)cc1, C13H15ClO**

30
C13H15ClO
C 0.74 -0.88 3.19
C -1.77 1.41 -1.29
C 1.02 0.87 -2.79
H 1.60 -1.45 2.84
C 0.48 0.18 -1.71
H -1.24 2.34 -1.34
H -1.51 -0.67 -1.95
H 0.36 1.42 -3.46
C 2.39 0.88 -3.03
O -0.33 -1.17 2.32
H 2.81 1.42 -3.86
C -0.99 0.14 -1.47
H -1.79 -0.79 3.72
H -2.78 1.43 -1.68
C -1.50 -0.47 2.72
H 0.94 -1.03 -0.00
H 0.51 -1.18 4.22
H 3.39 -1.04 -0.42
C 3.23 0.19 -2.17
C -2.60 -0.74 1.74
H 0.99 0.18 3.17
H -3.43 -1.36 2.07
C -2.59 -0.29 0.48
H -1.28 0.60 2.76
C -1.51 0.52 -0.10
H -3.41 -0.55 -0.18
C 1.35 -0.51 -0.85
Cl 4.94 0.19 -2.45
H -0.75 0.86 0.58
C 2.72 -0.51 -1.08

Frequencies (harmonic, cm-1): 23, 30, 41, 68, 79, 89, 146, 186, 205, 234, 271, 287, 323, 341, 416, 421, 434, 447, 519, 534, 626, 641, 659, 730, 737, 786, 841, 850, 860, 916, 940, 964, 970, 982, 986, 994, 1007, 1036, 1055, 1066, 1102, 1113, 1118, 1122, 1147, 1180, 1193, 1196, 1216, 1225, 1248, 1267, 1280, 1297, 1322, 1328, 1396, 1420, 1428, 1465, 1480, 1497, 1500, 1513, 1530, 1536, 1614, 1647, 1702, 2978, 2992, 3026, 3047, 3137, 3139, 3141, 3144, 3176, 3182, 3182, 3188, 3208, 3211, 3233
Zero-point energy: 155.5 kcal/mol
Entropy at 298.15 K (vibrations below 60 cm^-1 counted as 60): 518.4 J/(mol K)
Rotational constants (GHz): 0.898, 0.264, 0.211